# Computed enthalpies of homolysis of Sc1ncccc1Cl (gas phase, 298.15 K, from a machine-learned potential, ±0.5 kcal/mol)

bond	radicals formed	enthalpy of homolysis (kcal/mol)
C-H	Sc1nc[c]cc1Cl + hydrogen atom, [H]	114.1
C-H	Sc1ncc[c]c1Cl + hydrogen atom, [H]	114.0
C-H	Sc1n[c]ccc1Cl + hydrogen atom, [H]	108.5
C-Cl	Sc1[c]cccn1 + chlorine atom, [Cl]	96.7
S-H	[S]c1ncccc1Cl + hydrogen atom, [H]	88.1
C-S	sulfanyl radical, [SH] + Clc1[c]nccc1	86.1